# Computed vibrations of C=C[C@H]1C[C@H]2CCN[C@H](C[C@@H](F)Cn3nccn3)[C@H]2O1, C14H21FN4O (isolated molecules, harmonic)

Vibrational wavenumbers, cm⁻¹: 28, 33, 44, 49, 70, 98, 115, 126, 140, 166, 228, 236, 259, 269, 298, 349, 360, 372, 382, 403, 451, 472, 509, 536, 539, 557, 647, 667, 674, 688, 714, 784, 790, 830, 842, 857, 877, 888, 890, 897, 939, 944, 962, 979, 982, 990, 995, 1009, 1038, 1045, 1057, 1073, 1083, 1090, 1101, 1115, 1123, 1140, 1143, 1168, 1173, 1188, 1212, 1229, 1235, 1261, 1270, 1274, 1282, 1308, 1318, 1326, 1338, 1341, 1354, 1362, 1369, 1381, 1384, 1389, 1404, 1405, 1408, 1416, 1425, 1442, 1459, 1460, 1472, 1481, 1495, 1496, 1500, 1501, 1506, 1692, 2998, 3012, 3020, 3024, 3034, 3035, 3040, 3058, 3068, 3085, 3090, 3094, 3116, 3128, 3146, 3156, 3159, 3236, 3270, 3287, 3485
Zero-point energy: 922.4 kJ/mol
Entropy at 298.15 K (vibrations below 60 cm^-1 counted as 60): 572.4 J/(mol K)
Rotational constants (GHz): 0.592, 0.227, 0.183